Computed conformers (gas phase, atoms numbered as in the SMILES, hydrogens last, ±0.1 kcal/mol)

**CC(=O)NC(C)(C)CS(C)(=O)=O**

conformer: shape | relative energy (kcal/mol)
1: C1-C2-N4-C5 167°; C2-N4-C5-C6 -173°; N4-C5-C8-S9 -66°; C5-C8-S9-C10 162° | 0.00
2: C1-C2-N4-C5 175°; C2-N4-C5-C6 -59°; N4-C5-C8-S9 53°; C5-C8-S9-C10 -83° | 0.79
3: C1-C2-N4-C5 171°; C2-N4-C5-C6 62°; N4-C5-C8-S9 60°; C5-C8-S9-C10 -175°; hydrogen bond N4-H···O12 2.02 Å | 1.52
4: C1-C2-N4-C5 167°; C2-N4-C5-C6 -180°; N4-C5-C8-S9 -64°; C5-C8-S9-C10 -90° | 1.85
5: C1-C2-N4-C5 178°; C2-N4-C5-C6 -60°; N4-C5-C8-S9 -171°; C5-C8-S9-C10 87° | 2.05

**N#CCBCC(=O)O**

1: C2-C3-B4-C5 -2°; C3-B4-C5-C6 -178°; B4-C5-C6-O7 91°; C5-C6-O8-H14 178° | 0.00
2: C2-C3-B4-C5 37°; C3-B4-C5-C6 11°; B4-C5-C6-O7 56°; C5-C6-O8-H14 175° | 1.03
3: C2-C3-B4-C5 161°; C3-B4-C5-C6 152°; B4-C5-C6-O7 -101°; C5-C6-O8-H14 -177° | 1.50
4: C2-C3-B4-C5 -161°; C3-B4-C5-C6 -160°; B4-C5-C6-O7 -94°; C5-C6-O8-H14 -178° | 1.77